**Bond dissociation enthalpies (calculated, isolated molecules, 298.15 K, from a machine-learned potential, ±0.5 kcal/mol)**

C#CCNC(=O)CCl:

| bond | radicals formed | bond dissociation enthalpy (kcal/mol) |
| --- | --- | --- |
| C-H | [C]#CCNC(=O)CCl + [H] (hydrogen atom) | 133.8 |
| C-C | [C]#C + [CH2]NC(=O)CCl | 116.0 |
| N-H | C#CC[N]C(=O)CCl + [H] (hydrogen atom) | 111.1 |
| C-N | C#CC[NH] + O=[C]CCl | 98.5 |
| C-H | C#CCNC(=O)[CH]Cl + [H] (hydrogen atom) | 93.2 |
| C-C | C#CCN[C]=O + [CH2]Cl | 85.8 |
| C-N | C#C[CH2] + [NH]C(=O)CCl | 85.4 |
| C-H | C#C[CH]NC(=O)CCl + [H] (hydrogen atom) | 82.5 |
| C-Cl | C#CCNC([CH2])=O + [Cl] (chlorine atom) | 80.0 |

C#CCNC(=O)CF:

| bond | radicals formed | bond dissociation enthalpy (kcal/mol) |
| --- | --- | --- |
| C-H | [C]#CCNC(=O)CF + [H] (hydrogen atom) | 133.7 |
| C-C | [C]#C + [CH2]NC(=O)CF | 116.0 |
| N-H | C#CC[N]C(=O)CF + [H] (hydrogen atom) | 112.6 |
| C-F | C#CCNC([CH2])=O + [F] (fluorine atom) | 108.3 |
| C-N | C#CC[NH] + O=[C]CF | 99.9 |
| C-H | C#CCNC(=O)[CH]F + [H] (hydrogen atom) | 95.5 |
| C-C | C#CCN[C]=O + [CH2]F | 89.3 |
| C-N | C#C[CH2] + [NH]C(=O)CF | 86.5 |
| C-H | C#C[CH]NC(=O)CF + [H] (hydrogen atom) | 82.5 |